Computed conformers of OCCN(Cc1cn[nH]n1)[C@H]1C[C@H]2CCCC[C@H]2N1 (isolated molecules, atoms numbered as in the SMILES, hydrogens last, machine-learned potential, ±0.4 kJ/mol)

conformer: shape, relative energy (kJ/mol)
1: H20-O1-C2-C3 31°; O1-C2-C3-N4 -50°; C2-C3-N4-C5 152°; C3-N4-C5-C6 69°; N4-C5-C6-C7 113°; C12 on C13 equatorial; N19 on C18 axial; hydrogen bond O1-H···N4 2.19 Å, 0.0
2: H20-O1-C2-C3 36°; O1-C2-C3-N4 -47°; C2-C3-N4-C5 146°; C3-N4-C5-C6 -67°; N4-C5-C6-C7 -55°; C12 on C13 equatorial; N19 on C18 axial; hydrogen bond O1-H···N4 2.18 Å, 0.2
3: H20-O1-C2-C3 26°; O1-C2-C3-N4 -85°; C2-C3-N4-C5 -171°; C3-N4-C5-C6 -73°; N4-C5-C6-C7 -94°; hydrogen bond O1-H···N19 1.87 Å, 4.5
4: H20-O1-C2-C3 -178°; O1-C2-C3-N4 65°; C2-C3-N4-C5 55°; C3-N4-C5-C6 155°; N4-C5-C6-C7 -63°; C12 on C13 equatorial; N19 on C18 axial; hydrogen bond N19-H···O1 2.27 Å, 9.5
5: H20-O1-C2-C3 -41°; O1-C2-C3-N4 52°; C2-C3-N4-C5 81°; C3-N4-C5-C6 -164°; N4-C5-C6-C7 -118°; hydrogen bond O1-H···N4 2.21 Å, 12.7